Bonds broken and formed (computed, isolated molecules, 298.15 K, bond dissociation enthalpies in kcal/mol, from a machine-learned potential, ±0.5 kcal/mol):

C=CC1CC(CC)C(=O)O1 + hydrogen chloride, Cl -> chloromethane, CCl + C=CC1CC(C)C(=O)O1: ΔH 7.5 kcal/mol
  broken: C-C in C=CC1CC(CC)C(=O)O1 90.4, Cl-H in hydrogen chloride, Cl 103.0
  formed: C-Cl in chloromethane, CCl 83.6, C-H in C=CC1CC(C)C(=O)O1 102.3